Tautomeric equilibria (calculated, gas phase, 298.15 K, ±1.7 kJ/mol):

{"tautomer_a": "N#CCC#CC=C(N)O", "tautomer_b": "N#CCC#CCC(N)=O", "delta_h_a_to_b_kj_per_mol": -65, "delta_g_a_to_b_kj_per_mol": -66}
{"tautomer_a": "N#CCC#CCC(=N)O", "tautomer_b": "N#CCC#CCC(N)=O", "delta_h_a_to_b_kj_per_mol": -52, "delta_g_a_to_b_kj_per_mol": -53}
{"tautomer_a": "OC=CC#CC=C(O)O", "tautomer_b": "O=CCC#CCC(=O)O", "delta_h_a_to_b_kj_per_mol": -72, "delta_g_a_to_b_kj_per_mol": -71}
{"tautomer_a": "O=CCC#CC=C(O)O", "tautomer_b": "O=CCC#CCC(=O)O", "delta_h_a_to_b_kj_per_mol": -57, "delta_g_a_to_b_kj_per_mol": -59}
{"tautomer_a": "O=C(O)CC#CC=CO", "tautomer_b": "O=CCC#CCC(=O)O", "delta_h_a_to_b_kj_per_mol": 2, "delta_g_a_to_b_kj_per_mol": 1}